A distorted molecule, calculated positions (Å) and forces (meV/Å, ±9). Atoms in the order of the SMILES, hydrogens last

C#C/C(O)=C\C(=O)C[S@@](C)=O:

Energy above the relaxed shape: 907 meV

atom x y z Fx Fy Fz
C1 -1.049 3.342 1.353 -183 344 308
C2 -0.946 2.567 0.479 777 -2339 -3385
C3 -0.786 1.820 -0.739 -2024 1498 -517
O4 -1.562 2.245 -1.810 610 -291 779
C5 -0.057 0.746 -0.947 1248 -2208 -895
C6 0.820 0.160 0.054 770 -767 1012
O7 0.949 0.512 1.215 -527 698 92
C8 1.687 -1.042 -0.312 -285 670 -700
S9 0.835 -2.576 -0.514 -2411 -87 -3169
C10 -0.077 -2.610 0.953 2844 5231 2851
O11 -0.264 -2.319 -1.593 2058 -523 1534
H12 -1.093 3.898 2.178 -231 1905 2599
H13 -2.066 3.011 -1.538 -113 200 119
H14 -0.115 0.182 -1.905 -49 768 752
H15 2.192 -0.875 -1.245 114 -69 -672
H16 2.449 -1.212 0.414 378 125 813
H17 -0.615 -3.431 1.043 -2325 -3817 182
H18 -0.715 -1.692 1.068 440 -890 -468
H19 0.674 -2.509 1.829 -1093 -449 -1235